Computed vibrations of CO[C@H]1C=C1c1cccs1, C8H8OS (isolated molecules, harmonic)

Harmonic vibrations (cm^-1): 47, 66, 74, 132, 198, 217, 280, 382, 461, 489, 534, 581, 622, 674, 712, 736, 762, 854, 864, 888, 922, 960, 1016, 1064, 1069, 1098, 1114, 1176, 1186, 1228, 1253, 1268, 1370, 1382, 1460, 1478, 1500, 1514, 1551, 1797, 2997, 3054, 3066, 3140, 3218, 3231, 3253, 3282
Zero-point energy: 86.1 kcal/mol
Entropy at 298.15 K (vibrations below 60 cm^-1 counted as 60): 413.9 J/(mol K)
Rotational constants (GHz): 3.260, 0.591, 0.518